Calculated positions (Å) and forces (kJ/mol/Å, ±0.9), one bond to hydrogen stretched or pressed. Atoms in the order of the SMILES, hydrogens last

| molecule | bond | relaxed length (Å) | length (Å) | force on H, away from its neighbour (kJ/mol/Å) | energy above the relaxed shape (kJ/mol) |
| --- | --- | --- | --- | --- | --- |
| C=C[C@@H](O)S/C=C\CC(C)=O | C2–H14 | 1.083 | 0.996 | 373.7 | 14.9 |

**C=C[C@@H](O)S/C=C\CC(C)=O**

23
positions, forces
C 1.239 0.233 -4.245 6.5 5.5 4.7
C 0.842 -0.347 -3.115 251.3 257.5 3.5
C 1.398 0.003 -1.766 5.9 4.5 -4.4
O 2.321 1.054 -1.775 2.4 -2.5 3.3
S -0.029 0.339 -0.676 -0.5 0.1 -0.6
C 0.833 0.497 0.844 -0.5 -0.4 3.7
C 0.241 0.725 2.020 -1.7 -0.7 -3.6
C -1.239 0.852 2.233 1.4 -1.8 0.0
C -1.747 -0.403 2.930 1.9 0.9 4.6
C -1.995 -1.599 2.051 -1.2 0.7 0.7
O -1.910 -0.429 4.129 -0.5 -0.5 -3.7
H 2.009 0.990 -4.246 -1.2 -0.6 -1.7
H 0.811 -0.057 -5.193 -0.7 -0.1 -0.2
H 0.145 -1.058 -3.124 -261.1 -267.3 -4.4
H 1.928 -0.853 -1.345 -0.6 1.1 0.4
H 1.847 1.857 -2.010 -1.6 2.1 -1.7
H 1.910 0.420 0.766 -0.2 0.2 -0.6
H 0.867 0.797 2.899 1.1 0.4 1.0
H -1.751 0.979 1.278 -0.5 0.6 -0.7
H -1.459 1.701 2.876 -0.5 1.1 0.6
H -1.173 -1.733 1.348 1.4 -0.2 -0.5
H -2.895 -1.420 1.460 -0.9 0.3 -0.7
H -2.132 -2.487 2.660 -0.1 -0.8 0.3